Distorted molecules: calculated positions (Å), displacements from the relaxed shape (Å), forces (eV/Å, ±0.009) and work on the way back, half of force times distance (eV); atoms in the order of the SMILES, hydrogens last

COC(=O)NC(=S)Nc1ccc(C#N)cc1

| atom | x (Å) | y (Å) | z (Å) | dx (Å) | dy (Å) | dz (Å) | Fx (eV/Å) | Fy (eV/Å) | Fz (eV/Å) | work (eV) |
| --- | --- | --- | --- | --- | --- | --- | --- | --- | --- | --- |
| C1 | -2.680 | -3.965 | 1.799 | -0.015 | 0.049 | 0.054 | 2.241 | -1.068 | -4.572 | 0.166 |
| O2 | -2.090 | -2.828 | 2.309 | 0.053 | -0.002 | -0.050 | -1.527 | -1.399 | 2.004 | 0.089 |
| C3 | -1.551 | -2.086 | 1.436 | -0.056 | -0.071 | -0.089 | 1.514 | 6.023 | 6.947 | 0.565 |
| O4 | -1.329 | -2.151 | 0.324 | 0.005 | 0.078 | -0.017 | 0.393 | -2.319 | -7.197 | 0.028 |
| N5 | -1.171 | -0.905 | 2.174 | -0.125 | 0.013 | -0.037 | 1.371 | 1.109 | -1.958 | 0.042 |
| C6 | -0.311 | 0.199 | 1.748 | 0.012 | 0.016 | 0.011 | -1.344 | -2.720 | -1.692 | 0.039 |
| S7 | 0.070 | 1.256 | 2.913 | 0.008 | -0.099 | 0.078 | 0.475 | 0.816 | 0.176 | 0.032 |
| N8 | -0.009 | 0.078 | 0.390 | 0.038 | -0.035 | -0.033 | 0.764 | 2.409 | 2.211 | 0.064 |
| C9 | 0.674 | 0.981 | -0.476 | 0.027 | -0.003 | -0.047 | -2.806 | -4.494 | -0.037 | 0.030 |
| C10 | 1.191 | 2.117 | -0.046 | -0.031 | -0.080 | 0.007 | 2.837 | 4.838 | -0.157 | 0.238 |
| C11 | 1.878 | 2.951 | -0.962 | -0.008 | -0.008 | 0.043 | 0.204 | -1.595 | -3.084 | 0.061 |
| C12 | 2.105 | 2.586 | -2.384 | 0.121 | 0.056 | -0.058 | -4.660 | -3.836 | 6.648 | 0.582 |
| C13 | 2.626 | 3.360 | -3.321 | -0.046 | 0.034 | -0.023 | 4.567 | 4.206 | -5.007 | -0.024 |
| N14 | 3.283 | 3.988 | -4.099 | 0.054 | 0.020 | -0.013 | -2.171 | -1.615 | 2.048 | 0.088 |
| C15 | 1.445 | 1.354 | -2.671 | 0.041 | 0.039 | 0.030 | -0.392 | -1.787 | -2.708 | 0.084 |
| C16 | 0.679 | 0.522 | -1.825 | -0.064 | -0.031 | -0.066 | 2.935 | 4.232 | 1.507 | 0.209 |
| H17 | -1.846 | -4.533 | 1.263 | 0.012 | 0.069 | -0.058 | -1.045 | 0.086 | 1.029 | 0.033 |
| H18 | -3.124 | -4.523 | 2.526 | 0.033 | 0.030 | -0.020 | -1.155 | -1.194 | 1.922 | 0.056 |
| H19 | -3.309 | -3.734 | 0.933 | 0.065 | 0.017 | -0.032 | -0.499 | 0.138 | 0.592 | 0.025 |
| H20 | -1.260 | -0.841 | 3.156 | -0.004 | 0.027 | -0.040 | -0.417 | -0.408 | 0.925 | 0.023 |
| H21 | -0.398 | -0.724 | -0.019 | 0.008 | 0.005 | 0.004 | -0.511 | -1.017 | -0.672 | 0.006 |
| H22 | 1.220 | 2.566 | 0.947 | 0.067 | 0.028 | -0.018 | -0.576 | -0.983 | -0.099 | 0.032 |
| H23 | 2.294 | 3.873 | -0.705 | -0.039 | -0.027 | 0.012 | 0.409 | 1.226 | 0.902 | 0.019 |
| H24 | 1.515 | 0.952 | -3.725 | 0.040 | -0.023 | -0.001 | 0.075 | 0.732 | 1.095 | 0.007 |
| H25 | 0.341 | -0.434 | -2.036 | 0.047 | -0.046 | 0.012 | -0.681 | -1.380 | -0.825 | -0.011 |

Sum of the work: 2.485 eV. Energy above the relaxed shape: 2.505 eV

Nc1ccc(C/N=C\OC(F)(F)F)cc1

| atom | x (Å) | y (Å) | z (Å) | dx (Å) | dy (Å) | dz (Å) | Fx (eV/Å) | Fy (eV/Å) | Fz (eV/Å) | work (eV) |
| --- | --- | --- | --- | --- | --- | --- | --- | --- | --- | --- |
| N1 | 0.944 | 1.500 | -3.837 | -0.066 | 0.041 | -0.032 | 5.765 | -0.011 | 0.295 | 0.195 |
| C2 | 0.836 | 1.261 | -2.496 | -0.045 | 0.062 | -0.057 | 2.829 | -0.714 | 5.438 | 0.241 |
| C3 | -0.226 | 1.078 | -1.681 | 0.154 | 0.008 | 0.174 | -7.298 | 0.665 | -5.291 | 1.020 |
| C4 | -0.538 | 0.905 | -0.323 | -0.034 | 0.029 | 0.163 | 0.668 | -0.549 | -1.462 | 0.138 |
| C5 | 0.657 | 0.788 | 0.341 | 0.039 | -0.023 | 0.005 | -2.751 | 0.829 | 3.753 | 0.054 |
| C6 | 0.533 | 0.599 | 1.940 | 0.050 | 0.028 | 0.125 | -2.960 | -3.637 | -6.479 | 0.530 |
| N7 | 0.691 | -0.806 | 2.092 | -0.054 | 0.032 | -0.036 | 1.788 | -0.924 | 1.676 | 0.093 |
| C8 | -0.220 | -1.644 | 2.191 | -0.015 | 0.004 | 0.046 | 1.741 | -1.962 | -0.010 | 0.017 |
| O9 | -1.482 | -1.334 | 1.906 | 0.044 | -0.066 | 0.017 | -2.458 | 0.657 | -0.236 | 0.078 |
| C10 | -2.452 | -2.305 | 2.017 | 0.000 | -0.060 | 0.027 | 0.407 | 5.774 | -12.187 | 0.338 |
| F11 | -2.185 | -3.245 | 1.039 | 0.034 | -0.001 | -0.101 | -0.720 | 0.535 | 1.346 | 0.080 |
| F12 | -3.654 | -1.687 | 1.730 | -0.025 | 0.035 | 0.015 | 1.087 | -0.354 | -0.967 | 0.027 |
| F13 | -2.584 | -2.718 | 3.067 | -0.092 | 0.053 | -0.147 | -0.561 | -6.139 | 11.980 | 1.017 |
| C14 | 1.865 | 1.037 | -0.319 | -0.010 | 0.094 | -0.067 | -0.972 | -2.633 | 12.753 | 0.546 |
| C15 | 1.967 | 1.205 | -1.504 | -0.043 | 0.070 | 0.115 | 3.910 | 2.494 | -16.615 | 0.952 |
| H16 | 0.251 | 1.206 | -4.400 | 0.010 | 0.078 | -0.037 | -3.147 | -1.132 | -1.857 | 0.026 |
| H17 | 1.882 | 1.096 | -4.265 | -0.010 | -0.079 | -0.067 | -2.553 | 1.284 | 1.428 | 0.086 |
| H18 | -1.207 | 1.141 | -2.389 | 0.057 | 0.012 | 0.087 | 1.577 | -0.229 | 1.665 | -0.116 |
| H19 | -1.655 | 0.761 | -0.077 | -0.166 | -0.012 | -0.025 | 2.342 | 0.274 | 0.202 | 0.199 |
| H20 | -0.466 | 0.855 | 2.113 | 0.042 | -0.023 | -0.040 | -1.144 | 1.167 | 0.998 | 0.057 |
| H21 | 1.288 | 1.058 | 2.330 | 0.061 | -0.094 | -0.026 | 3.923 | 2.934 | 2.977 | 0.057 |
| H22 | 0.008 | -2.739 | 2.427 | 0.080 | -0.036 | 0.077 | -0.416 | 1.525 | -0.450 | 0.061 |
| H23 | 2.647 | 0.901 | 0.414 | -0.113 | 0.009 | 0.046 | 0.867 | 0.340 | -0.551 | 0.060 |
| H24 | 3.015 | 1.323 | -2.066 | 0.021 | 0.077 | -0.011 | -1.925 | -0.192 | 1.594 | 0.036 |

Sum of the work: 5.793 eV. Energy above the relaxed shape: 5.445 eV

CC(=O)C/C=C\C=C/C1CCC1

| atom | x (Å) | y (Å) | z (Å) | dx (Å) | dy (Å) | dz (Å) | Fx (eV/Å) | Fy (eV/Å) | Fz (eV/Å) | work (eV) |
| --- | --- | --- | --- | --- | --- | --- | --- | --- | --- | --- |
| C1 | -2.749 | -0.403 | -2.655 | -0.001 | 0.007 | -0.022 | 1.858 | -1.602 | 1.408 | 0.022 |
| C2 | -3.317 | -1.522 | -1.749 | -0.001 | -0.005 | 0.037 | 0.270 | 1.022 | -1.332 | 0.027 |
| O3 | -4.499 | -1.744 | -1.722 | 0.003 | 0.007 | 0.008 | -0.576 | -0.147 | 0.193 | 0.001 |
| C4 | -2.337 | -2.313 | -0.958 | -0.023 | 0.006 | 0.007 | 1.074 | -0.790 | 0.465 | 0.013 |
| C5 | -1.999 | -1.543 | 0.309 | 0.006 | 0.017 | 0.016 | -1.373 | -0.877 | -0.196 | 0.013 |
| C6 | -0.900 | -0.845 | 0.541 | -0.005 | 0.001 | -0.007 | 1.033 | 0.596 | 0.388 | 0.004 |
| C7 | 0.246 | -0.750 | -0.362 | 0.000 | -0.045 | -0.022 | 0.123 | 2.423 | 3.750 | 0.096 |
| C8 | 1.321 | 0.029 | -0.100 | -0.010 | -0.026 | 0.004 | -0.301 | 0.204 | -0.354 | 0.002 |
| C9 | 1.593 | 0.934 | 1.062 | -0.011 | 0.024 | -0.017 | -0.009 | -0.867 | -0.168 | 0.009 |
| C10 | 2.073 | 2.397 | 0.821 | 0.018 | 0.023 | -0.014 | -0.322 | -1.227 | 0.950 | 0.024 |
| C11 | 2.985 | 2.229 | 2.067 | -0.038 | -0.002 | 0.039 | 2.588 | -0.918 | -3.327 | 0.113 |
| C12 | 2.906 | 0.674 | 1.833 | -0.035 | -0.028 | -0.005 | 0.591 | 0.983 | -0.158 | 0.024 |
| H13 | -2.033 | 0.212 | -2.071 | 0.016 | 0.021 | -0.020 | -0.438 | -0.235 | -0.364 | 0.002 |
| H14 | -2.168 | -0.880 | -3.466 | 0.021 | -0.031 | -0.006 | -0.335 | 0.246 | 0.298 | 0.008 |
| H15 | -3.538 | 0.159 | -3.026 | 0.011 | -0.050 | -0.002 | -1.290 | 1.047 | -0.720 | 0.033 |
| H16 | -1.419 | -2.495 | -1.562 | -0.005 | -0.002 | -0.008 | -0.623 | 0.162 | 0.375 | 0.000 |
| H17 | -2.789 | -3.296 | -0.725 | -0.014 | -0.022 | -0.001 | 0.200 | 0.569 | 0.005 | 0.008 |
| H18 | -2.784 | -1.546 | 1.069 | 0.006 | 0.022 | 0.030 | 0.188 | 0.020 | -0.270 | 0.003 |
| H19 | -0.843 | -0.307 | 1.495 | 0.005 | 0.027 | -0.005 | 0.035 | -0.245 | -0.451 | 0.002 |
| H20 | 0.218 | -1.288 | -1.206 | -0.004 | -0.030 | 0.063 | 0.020 | -1.850 | -3.030 | 0.068 |
| H21 | 2.083 | 0.056 | -0.867 | -0.031 | -0.002 | -0.009 | 0.271 | -0.068 | -0.068 | 0.004 |
| H22 | 0.779 | 0.910 | 1.775 | 0.000 | 0.010 | -0.014 | -0.248 | 0.178 | 0.083 | 0.000 |
| H23 | 1.294 | 3.116 | 0.893 | 0.002 | -0.032 | 0.023 | -0.497 | 0.775 | -0.193 | 0.015 |
| H24 | 2.597 | 2.446 | -0.115 | -0.003 | -0.004 | -0.009 | 0.382 | 0.246 | -0.283 | 0.000 |
| H25 | 2.547 | 2.537 | 2.937 | 0.000 | -0.002 | -0.021 | -1.203 | 0.715 | 2.211 | 0.024 |
| H26 | 4.002 | 2.683 | 1.954 | 0.003 | -0.019 | 0.000 | -0.831 | -0.329 | 0.335 | -0.002 |
| H27 | 2.937 | 0.050 | 2.709 | 0.012 | -0.015 | -0.011 | -0.339 | -0.346 | 0.263 | 0.001 |
| H28 | 3.694 | 0.320 | 1.148 | -0.021 | -0.029 | -0.007 | -0.246 | 0.314 | 0.190 | 0.003 |

Sum of the work: 0.515 eV. Energy above the relaxed shape: 0.500 eV